Reaction enthalpies from bond strengths, calculated (gas phase, 298.15 K, bond dissociation enthalpies in kJ/mol, ±2 kJ/mol)

CC(=O)OC(C)(C)CC=O + hydrogen chloride, Cl -> chloromethane, CCl + CC(C)(CC=O)OC=O; broken C-C in CC(=O)OC(C)(C)CC=O 384.9, Cl-H in hydrogen chloride, Cl 431.1; formed C-Cl in chloromethane, CCl 349.7, C-H in CC(C)(CC=O)OC=O 405.5; ΔH 816.0 - 755.2 = 60.8 kJ/mol